Distorted molecules, calculated positions (Å) and forces (meV/Å, ±9). Atoms in the order of the SMILES, hydrogens last

COc1ccc(N[C@@H](Cl)C(=O)O)cc1

Energy above the relaxed shape: 9848 meV

atom x y z Fx Fy Fz
C1 -4.078 1.717 -0.708 4537 -7238 1343
O2 -2.956 2.358 -0.010 -2682 -2065 -1805
C3 -1.904 1.558 0.070 7352 208 1035
C4 -1.456 0.246 -0.369 -26218 12963 -2852
C5 -0.665 -0.523 -0.464 22951 -10608 2761
C6 0.639 0.301 0.256 652 -3758 185
N7 1.853 -0.510 0.548 -3814 7223 783
C8 1.979 -1.629 -0.060 4014 -7267 1575
Cl9 2.172 -1.850 -1.894 -346 328 437
C10 3.466 -2.105 0.568 3284 1080 -2360
O11 4.478 -1.367 0.781 -4271 -2078 -74
O12 3.595 -3.442 0.436 3767 -649 2694
C13 0.534 1.548 0.758 -5426 -3073 -3675
C14 -0.725 2.173 0.509 -1329 354 932
H15 -3.893 1.320 -1.703 693 890 -326
H16 -4.792 2.331 -0.671 -5544 4786 211
H17 -4.429 0.638 -0.235 900 2836 -264
H18 -2.468 -0.262 -1.027 1448 1026 1611
H19 -0.274 -1.492 -0.501 -968 -1355 -1246
H20 2.625 0.139 0.616 632 -586 -83
H21 1.346 -2.492 0.392 357 1484 -1567
H22 4.633 -3.718 0.882 -4401 1443 -2055
H23 1.284 2.015 1.144 4303 2858 2452
H24 -0.857 3.168 0.836 109 1198 291

CC(=O)N/C=C/C=C/C=C/CCl

Energy above the relaxed shape: 1986 meV

atom x y z Fx Fy Fz
C1 -3.876 3.789 1.076 -418 2132 -765
C2 -2.993 3.082 0.149 -1164 772 -5106
O3 -3.016 3.188 -1.117 -257 556 2509
N4 -2.243 2.179 0.677 5194 -5448 2209
C5 -1.234 1.267 -0.092 -7464 8445 -3968
C6 -0.443 0.511 0.458 4687 -6235 2700
C7 0.424 -0.376 -0.336 -543 1347 -1017
C8 1.252 -1.272 0.161 1710 -2371 1675
C9 2.175 -2.111 -0.673 -4059 3987 -249
C10 2.938 -3.030 -0.239 2084 -3337 3219
C11 3.797 -3.819 -1.099 533 -3771 362
Cl12 5.505 -3.591 -0.663 538 334 -30
H13 -4.849 3.333 1.041 -501 143 -189
H14 -3.889 4.886 0.828 -353 -1184 61
H15 -3.515 3.705 2.053 494 -134 1596
H16 -2.155 1.992 1.703 -495 706 -1468
H17 -1.278 1.534 -1.182 -18 -464 1294
H18 -0.509 0.250 1.490 203 183 799
H19 0.397 -0.245 -1.436 -12 91 718
H20 1.286 -1.522 1.268 -63 604 -1322
H21 2.057 -1.872 -1.709 391 -66 -684
H22 3.001 -3.334 0.847 -206 708 -1159
H23 3.708 -5.007 -0.979 -339 2660 -155
H24 3.655 -3.603 -2.124 61 344 -1031

CP(C)/C=C/C=C/[Si](C)(C)C

Energy above the relaxed shape: 435 meV

atom x y z Fx Fy Fz
C1 4.657 1.002 -1.346 475 -2548 -359
P2 3.429 -0.266 -2.053 1164 117 -80
C3 4.334 -1.826 -1.524 380 740 -1954
C4 2.167 -0.213 -0.775 -15 -81 -100
C5 0.870 -0.060 -1.065 -516 435 811
C6 -0.204 0.024 -0.049 2946 -627 1153
C7 -1.470 0.175 -0.329 -2270 714 -1237
Si8 -2.861 0.291 0.910 733 -1417 199
C9 -4.097 -1.073 0.527 601 207 1454
C10 -2.125 0.015 2.629 -737 1191 -228
C11 -3.698 1.893 0.775 -239 1966 1959
H12 4.845 0.742 -0.305 157 67 56
H13 5.607 0.953 -1.923 -690 120 363
H14 4.217 1.941 -1.395 -616 1766 -198
H15 5.288 -1.931 -2.110 -880 211 537
H16 3.700 -2.658 -1.791 -127 -330 156
H17 4.555 -1.793 -0.492 214 -150 1193
H18 2.457 -0.325 0.254 131 -56 497
H19 0.569 0.096 -2.083 -141 -95 -438
H20 0.127 -0.073 1.017 -221 28 -974
H21 -1.692 0.318 -1.407 -54 -213 555
H22 -4.934 -1.026 1.224 -65 9 -3
H23 -4.471 -0.961 -0.450 -510 39 -1307
H24 -3.636 -2.049 0.636 54 -150 -91
H25 -2.935 0.106 3.358 32 -74 47
H26 -1.675 -0.939 2.752 364 -914 1
H27 -1.387 0.774 2.896 -8 5 -104
H28 -4.072 2.105 -0.207 -349 42 -496
H29 -2.988 2.738 1.042 -753 -926 -308
H30 -4.545 1.960 1.539 940 -79 -1102

CO/C(CS(C)(=O)=O)=N/Cc1ccc(F)cc1

Energy above the relaxed shape: 1853 meV

atom x y z Fx Fy Fz
C1 2.626 -1.829 0.949 -2567 -2895 557
O2 2.502 -0.505 1.373 -803 1641 -102
C3 1.213 0.043 1.412 -1679 -5697 -1138
C4 1.234 1.415 1.729 1661 3181 2878
S5 1.356 2.561 0.406 -2086 1062 -1440
C6 2.656 2.065 -0.554 1732 -3865 166
O7 0.153 2.415 -0.395 718 -139 701
O8 1.681 3.857 0.891 30 468 892
N9 0.179 -0.756 1.235 3123 1644 -366
C10 -1.131 -0.176 1.108 -812 -3985 3198
C11 -1.826 -0.555 -0.096 -752 -4386 -2582
C12 -1.993 -1.979 -0.428 526 1034 264
C13 -2.657 -2.353 -1.627 1675 2036 2475
C14 -3.119 -1.406 -2.492 169 2949 2704
F15 -3.813 -1.831 -3.495 -1053 -256 -2147
C16 -3.046 -0.002 -2.154 443 -2804 -1379
C17 -2.311 0.334 -1.026 -453 901 140
H18 3.661 -2.182 0.985 -234 613 58
H19 1.965 -2.484 1.660 1403 919 -1065
H20 2.145 -2.071 -0.046 700 807 787
H21 0.378 1.809 2.334 578 -547 -605
H22 2.182 1.584 2.359 -1359 -40 -814
H23 2.428 0.998 -0.899 331 1545 142
H24 2.784 2.726 -1.351 -253 1025 -1324
H25 3.626 2.012 -0.027 -659 144 147
H26 -1.718 -0.637 2.009 758 740 -1380
H27 -1.189 0.807 1.237 56 4245 442
H28 -1.515 -2.773 0.233 -896 1180 -875
H29 -2.807 -3.337 -1.837 -311 -2612 -617
H30 -3.431 0.674 -2.904 45 370 344
H31 -2.131 1.362 -0.807 -37 720 -58

COc1ccc(C/C(=N/O)OC(F)(F)F)cc1

Energy above the relaxed shape: 6234 meV

atom x y z Fx Fy Fz
C1 0.697 1.343 -4.407 -1721 2657 2037
O2 1.717 1.309 -3.377 -4540 -1583 3541
C3 0.967 0.999 -2.152 -1713 -64 1130
C4 1.705 0.828 -1.004 5201 1972 -2868
C5 1.371 0.767 0.259 -10502 -618 23
C6 -0.130 0.703 0.524 917 -1521 -2989
C7 -0.685 0.270 1.869 -759 5647 -1142
C8 -0.008 -0.851 2.387 398 494 4829
N9 0.590 -0.685 3.535 409 1309 -2280
O10 1.147 -1.837 3.890 2382 -1313 3987
O11 -0.341 -2.129 2.104 5138 1009 -1049
C12 -1.527 -2.412 1.962 -3497 -7717 -7107
F13 -2.134 -2.063 0.746 625 1419 1587
F14 -2.294 -2.313 2.901 -3509 2482 4317
F15 -1.574 -3.843 1.724 928 1096 423
C16 -1.040 0.659 -0.657 4310 566 4443
C17 -0.531 0.893 -1.845 3236 1144 -8596
H18 0.220 0.409 -4.698 -346 76 826
H19 1.372 1.555 -5.080 2523 1203 -4849
H20 0.015 2.367 -4.320 1266 -3037 47
H21 2.794 1.080 -1.030 -543 -660 -998
H22 1.871 0.764 1.091 3607 -26 3938
H23 -1.753 0.128 1.708 -45 -40 369
H24 -0.530 1.308 2.524 -433 -3172 -904
H25 1.680 -1.622 4.750 -1580 -560 -2433
H26 -2.040 0.517 -0.652 -2996 -467 878
H27 -1.193 0.974 -2.856 1247 -301 2837

C[SiH2]Cc1ccc(C(F)(F)F)cc1

Energy above the relaxed shape: 568 meV

atom x y z Fx Fy Fz
C1 2.999 -1.030 -0.005 -29 1 -5
Si2 1.871 -1.996 -1.130 13 -8 -2
C3 0.620 -0.852 -1.953 -12 28 14
C4 -0.203 -0.123 -0.934 -484 -646 8
C5 0.173 1.143 -0.481 -388 642 688
C6 -0.561 1.803 0.496 -2075 -1536 795
C7 -1.803 1.137 1.089 6173 3649 -2841
C8 -2.459 1.886 2.120 -1490 2 1294
F9 -3.749 1.535 2.122 -678 199 379
F10 -1.976 1.587 3.338 94 144 136
F11 -2.407 3.218 2.005 188 -270 -185
C12 -2.080 -0.064 0.598 -1861 -1961 284
C13 -1.338 -0.714 -0.377 706 90 -506
H14 2.434 -0.551 0.794 3 -1 -8
H15 3.745 -1.681 0.449 9 -9 11
H16 3.525 -0.254 -0.562 13 6 4
H17 1.128 -3.019 -0.363 0 8 -3
H18 2.655 -2.678 -2.183 -3 4 0
H19 -0.018 -1.448 -2.607 4 -5 4
H20 1.161 -0.144 -2.585 -3 3 -4
H21 1.047 1.623 -0.903 5 28 14
H22 -0.264 2.786 0.830 -81 -10 49
H23 -2.963 -0.529 1.013 -91 -402 -167
H24 -1.647 -1.695 -0.717 -17 43 41

CC#CCOC(=O)Cc1ccc(C#N)cc1

Energy above the relaxed shape: 622 meV

atom x y z Fx Fy Fz
C1 -0.923 0.131 -3.540 -795 345 38
C2 -1.753 -0.209 -2.338 822 238 -1098
C3 -2.385 -0.468 -1.346 -41 -291 208
C4 -3.115 -0.844 -0.126 312 -396 -1167
O5 -2.254 -0.934 0.985 210 -804 147
C6 -1.881 0.245 1.492 2855 -3741 1789
O7 -2.326 1.266 1.209 -2015 4353 -1285
C8 -0.703 0.042 2.451 118 1231 192
C9 0.626 0.129 1.677 -2461 -1486 1110
C10 1.101 1.339 1.252 -459 225 489
C11 2.243 1.347 0.503 903 3470 -838
C12 2.867 0.197 0.141 2019 -1797 -1452
C13 4.112 0.195 -0.683 -4807 290 3175
N14 5.035 0.259 -1.324 3375 87 -2291
C15 2.341 -1.044 0.501 -464 667 1022
C16 1.211 -1.073 1.325 953 -890 -1008
H17 -1.358 -0.302 -4.477 356 275 915
H18 0.104 -0.234 -3.416 -351 101 -28
H19 -0.902 1.241 -3.670 61 -891 115
H20 -3.576 -1.818 -0.249 27 -45 81
H21 -3.854 -0.112 0.049 -977 731 323
H22 -0.826 -0.877 3.012 203 -193 -155
H23 -0.748 0.885 3.160 -21 -336 -213
H24 0.557 2.234 1.535 269 6 -175
H25 2.655 2.346 0.173 -396 -1368 360
H26 2.850 -1.937 0.248 313 -660 -362
H27 0.817 -2.069 1.589 -7 877 106